Isomers (calculated, isolated molecules, 298.15 K, machine-learned potential, ±0.5 kcal/mol)

**C9H11N3**

| isomer | ΔH relative to the lowest isomer listed (kcal/mol) |
| --- | --- |
| CC(C)(C)c1ncc(C#N)cn1 | 0.0 |
| CC(C)(C)c1ccnc(C#N)n1 | 1.8 |
| CC(C)(C)c1cnc(C#N)nc1 | 5.5 |
| CC(C)(C)c1ccc(C#N)nn1 | 24.1 |

**C15H22N4O3**

| isomer | ΔH relative to the lowest isomer listed (kcal/mol) |
| --- | --- |
| CC(=O)c1cc(CC[C@@H](C2CCCC2)[C@@H](C)[N+](=O)[O-])nnn1 | 0.0 |
| CC(=O)c1cc(CC[C@@H](C2CCCC2)[C@H](C)[N+](=O)[O-])nnn1 | 1.4 |

**C8H10N2S**

| isomer | ΔH relative to the lowest isomer listed (kcal/mol) |
| --- | --- |
| Cc1ccc(NC(N)=S)cc1 | 0.0 |
| CC(C)(C)c1csc(C#N)n1 | 16.0 |
| C1C[C@@H]2Cc3snnc3[C@@H]2C1 | 30.7 |
| CS[C@@H]1CN1c1ccncc1 | 45.4 |